## Tautomers, calculated (gas phase, 298.15 K, from a machine-learned potential, ±0.5 kcal/mol)

| tautomer A | tautomer B | ΔH (A to B) (kcal/mol) | ΔG (A to B) (kcal/mol) |
| --- | --- | --- | --- |
| COCC=NC=CO | COCC=NCC=O | 0.4 | -0.7 |
| C=C(O)OCN=CCOC | COCC=NCOC(C)=O | -26.9 | -27.3 |
| COCC=NC=[N+]([O-])O | COCC=NC[N+](=O)[O-] | -7.4 | -7.8 |
| COCNC=CC(=N)O | COCN=CCC(N)=O | -8.9 | -9.2 |
| COCN=CCC(=N)O | COCN=CCC(N)=O | -12.8 | -12.7 |
| COCN=CC=C(N)O | COCN=CCC(N)=O | -6.2 | -6.7 |
| COCNC=CC(N)=O | COCN=CCC(N)=O | 5.9 | 5.9 |
| C=C(O)NCC=NCOC | COCN=CCNC(C)=O | -26.7 | -27.7 |
| COCN=CCN=C(C)O | COCN=CCNC(C)=O | -13.2 | -14.9 |
| CS(=O)(=O)CNC=CC(N)=O | CS(=O)(=O)CN=CCC(N)=O | 3.2 | 3.4 |
| CS(=O)(=O)CNC=CC(=N)O | CS(=O)(=O)CN=CCC(N)=O | -13.6 | -13.6 |
| CS(=O)(=O)CN=CCC(=N)O | CS(=O)(=O)CN=CCC(N)=O | -15.0 | -14.9 |
| CS(=O)(=O)CN=CC=C(N)O | CS(=O)(=O)CN=CCC(N)=O | -6.8 | -7.2 |